**Deprotonation enthalpies of CC(=C=O)CO (computed, isolated molecules, 298.15 K, ±1.8 kJ/mol)**

ion formed: atom | deprotonation enthalpy (kJ/mol)
CC(=C=O)C[O-]: O | 1533